Tautomeric equilibria (calculated, isolated molecules, 298.15 K, ±1.2 to 3 kJ/mol)

tautomer A,tautomer B,ΔH (A to B) (kJ/mol),ΔG (A to B) (kJ/mol)
O=[N+]([O-])c1ccc(C=CC#CO)cc1,O=C=CC=Cc1ccc([N+](=O)[O-])cc1,-131.8,-127.2
ONC(O)C=S,O=C(CS)NO,-107.0,-108.8
O=NC(O)CS,O=C(CS)NO,-102.6,-103.0
ON=C(O)CS,O=C(CS)NO,-10.1,-9.5
ONC(O)=CS,O=C(CS)NO,-75.2,-76.5